## Calculated proton affinities (gas phase, 298.15 K, machine-learned potential, ±0.6 kcal/mol)

### N#CCCC(=O)OO[N+](=O)[O-]

| ion formed | atom | proton affinity (kcal/mol) |
| --- | --- | --- |
| [NH+]#CCCC(=O)OO[N+](=O)[O-] | N | 187.3 |
| N#CCCC(=[OH+])OO[N+](=O)[O-] | O | 179.1 |

### CC1SC(OCC[Si](C)(C)CBr)CCN1[Si](C)(C)C

| ion formed | atom | proton affinity (kcal/mol) |
| --- | --- | --- |
| CC1SC(OCC[Si](C)(C)CBr)CC[NH+]1[Si](C)(C)C | N | 236.8 |
| CC1SC([OH+]CC[Si](C)(C)CBr)CCN1[Si](C)(C)C | O | 213.1 |

### CC#CC(O)C=CS(C)=O

| ion formed | atom | proton affinity (kcal/mol) |
| --- | --- | --- |
| CC#CC(O)C=CS(C)=[OH+] | O | 220.8 |

### CC(C)(C)C1CCC(CCO)CCC1C(F)F

| ion formed | atom | proton affinity (kcal/mol) |
| --- | --- | --- |
| CC(C)(C)C1CCC(CC[OH2+])CCC1C(F)F | O | 192.3 |

### C#Cc1ncc(Cc2ccccc2)cn1

| ion formed | atom | proton affinity (kcal/mol) |
| --- | --- | --- |
| C#Cc1ncc(Cc2ccccc2)c[nH+]1 | N | 220.8 |

### C=CCc1ccc(SC)c2cnc(NC(C)=O)nc12

| ion formed | atom | proton affinity (kcal/mol) |
| --- | --- | --- |
| C=CCc1ccc(SC)c2cnc(NC(C)=O)[nH+]c12 | N | 237.5 |
| C=CCc1ccc(SC)c2c[nH+]c(NC(C)=O)nc12 | N | 232.7 |
| C=CCc1ccc(SC)c2cnc(NC(C)=[OH+])nc12 | O | 229.4 |
| C=CCc1ccc([SH+]C)c2cnc(NC(C)=O)nc12 | S | 195.8 |

### CSc1c[nH]c(C2CC2)n1

| ion formed | atom | proton affinity (kcal/mol) |
| --- | --- | --- |
| CSc1c[nH]c(C2CC2)[nH+]1 | N | 232.2 |
| C[SH+]c1c[nH]c(C2CC2)n1 | S | 209.2 |